**Geometry, computed (gas phase, Å, at the energy minimum)**

26
C11H12FNO
N -0.147 0.535 -2.652
C -1.036 -0.525 -0.735
H -0.829 -1.514 1.804
F -1.538 2.257 4.124
H 2.720 -3.503 -1.116
C -1.153 0.232 3.002
H -1.538 2.104 -0.359
H -0.889 -1.590 -0.540
H -1.937 -0.414 -1.336
C -1.561 2.280 1.776
C 2.334 -2.579 -0.713
C 2.072 -1.536 -1.499
C -1.175 0.209 0.577
H -1.046 -0.269 3.952
C -1.033 -0.451 1.794
H 1.480 -0.240 0.090
H 0.660 1.348 -4.118
O 1.021 0.942 -3.327
C 0.130 -0.022 -1.535
C 1.520 -0.231 -0.999
H 2.154 0.593 -1.321
H -1.767 3.340 1.795
H 2.179 -2.526 0.357
C -1.417 1.587 2.965
C -1.436 1.580 0.583
H 2.233 -1.606 -2.568

Structure: C=CC/C(Cc1ccc(F)cc1)=N\O

23
C9H11NOS
N 1.565 1.671 1.270
C 1.291 -0.436 0.241
H -0.154 -2.494 -1.175
H 2.237 -0.587 0.759
C -0.393 1.474 -0.222
H -1.071 0.636 -0.387
C 0.271 -1.452 0.658
H 1.694 3.367 2.022
H 1.468 -0.563 -0.830
C -0.356 -2.385 -0.120
H -1.878 -3.972 0.169
H 0.609 2.974 -1.489
H -0.058 2.050 -3.645
H -0.982 0.697 -2.789
C 0.833 0.974 0.488
S -0.285 -1.541 2.285
H -1.964 -3.262 2.696
C -0.010 2.086 -1.539
C -1.351 -2.832 1.922
C -0.365 1.583 -2.721
O 1.074 2.985 1.398
H -0.891 2.211 0.405
C -1.287 -3.182 0.604

Structure: C=CC/C(Cc1cccs1)=N\O

21
C7H11NO2
O -1.811 1.368 -0.698
H -2.283 -1.174 -0.048
C 0.132 2.369 0.236
O 0.004 1.080 2.664
H -0.695 -0.745 -1.857
C -0.453 -1.519 -1.129
C -1.220 -1.263 0.176
N -0.356 -0.138 2.072
H -0.800 -2.469 -1.541
H 1.565 0.025 -2.181
H 0.129 2.962 -0.674
H 2.956 -0.805 -1.290
C -0.769 -0.010 0.868
C 1.027 -1.567 -0.912
H 1.118 1.955 0.434
H -1.081 -2.090 0.870
C -0.890 1.279 0.088
H -0.135 2.996 1.084
C 1.896 -0.738 -1.488
H 0.275 0.801 3.541
H 1.391 -2.317 -0.217

Structure: C=CCC/C(=N/O)C(C)=O

21
C7H11NO2
H -2.288 -1.691 1.682
C 0.368 -0.542 -1.459
H 1.091 -1.348 -1.348
C -1.283 -1.435 2.010
O 0.724 -2.086 0.902
H 1.951 2.023 1.787
C 1.769 1.002 -0.048
H -1.326 -0.424 2.413
H 0.646 2.646 0.635
H 0.357 1.618 -1.518
N -1.828 -0.171 -0.385
C 1.438 1.938 0.840
C 1.081 0.818 -1.365
C -0.654 -0.688 -0.378
C -0.319 -1.467 0.858
H 1.811 0.872 -2.176
H -2.971 0.845 -1.432
H -0.121 -0.630 -2.428
H -0.938 -2.125 2.773
H 2.559 0.298 0.190
O -2.067 0.547 -1.555

Structure: C=CCC/C(=N\O)C(C)=O

22
C7H11NO3
H 0.503 2.961 2.750
C -2.171 1.373 -0.894
C 1.050 0.894 0.703
H -1.379 -2.339 -0.191
O -1.479 0.243 1.119
H 2.014 -2.356 0.252
H 0.598 -1.742 1.094
H 2.717 -0.278 1.139
O 0.068 1.201 -0.216
C 0.455 -1.740 -1.035
H -2.159 2.462 -0.886
O 0.274 2.583 1.898
H -3.167 1.009 -0.670
H 0.987 -1.534 -1.959
H -1.319 -2.266 -2.039
C -1.214 0.866 0.134
C 1.243 -1.582 0.230
C -0.815 -2.138 -1.092
H -1.856 1.040 -1.880
N 1.223 1.567 1.768
C 1.961 -0.230 0.358
H 2.465 0.005 -0.583

Structure: C=CCC/C(=N/O)OC(C)=O

23
C9H11NO2
H 1.598 -0.435 -0.532
H 2.198 2.793 1.185
H -1.004 2.237 -2.637
H 0.443 -0.043 2.257
H 1.605 -1.641 0.759
N -0.654 -2.408 0.451
C 2.815 2.024 1.632
H -2.042 -3.633 0.514
H -3.400 0.937 -2.834
C -1.109 -0.454 -0.938
H 3.812 2.302 1.939
C -2.375 -0.510 -1.452
C 0.988 0.332 1.387
H 0.427 1.177 0.986
O -0.480 0.675 -1.397
C 1.061 -0.792 0.347
C -0.302 -1.280 -0.056
C 2.353 0.786 1.799
H -3.093 -1.283 -1.262
O -1.948 -2.788 0.070
H 2.997 0.036 2.247
C -2.532 0.648 -2.269
C -1.358 1.322 -2.198

Structure: C=CCC/C(=N/O)c1ccco1